**Enthalpies of isomers, computed (gas phase, 298.15 K)**

C13H21N7O3S (±4 kJ/mol):

{"isomer": "O=C(O)N1CN(CS[C@H]2CC[C@H]3CNCN[C@@H]3OC2)c2nn[nH]c21", "delta_h_relative_to_the_lowest_isomer_listed_kj_per_mol": 122}
{"isomer": "CNc1nnc2c(n1)[C@H](NC(=O)N[C@@]1(O)OCC[C@@H](N(C)C)S1)C2", "delta_h_relative_to_the_lowest_isomer_listed_kj_per_mol": 108}
{"isomer": "CSc1ncncc1[C@](NCC1NCCN1)(C(=O)O)N(N)C(C)=O", "delta_h_relative_to_the_lowest_isomer_listed_kj_per_mol": 0}

C17H26O5 (±1.3 kJ/mol):

{"isomer": "CCOc1coc([C@H](C)C[C@H]2CC[C@H](C(=O)OC)COC2)c1", "delta_h_relative_to_the_lowest_isomer_listed_kj_per_mol": 10}
{"isomer": "CCOc1coc([C@H](C)C[C@@H]2CC[C@@H](C(=O)OC)COC2)c1", "delta_h_relative_to_the_lowest_isomer_listed_kj_per_mol": 9}
{"isomer": "CCOc1coc([C@H](C)C[C@@H]2CC[C@H](C(=O)OC)COC2)c1", "delta_h_relative_to_the_lowest_isomer_listed_kj_per_mol": 9}
{"isomer": "CCOc1coc([C@H](C)C[C@H]2CC[C@@H](C(=O)OC)COC2)c1", "delta_h_relative_to_the_lowest_isomer_listed_kj_per_mol": 0}